**Bond dissociation enthalpy by substituent, calculated (gas phase, 298.15 K, ±1.8 kJ/mol)**

| substituent | molecule | product | bond dissociation enthalpy (kJ/mol) |
| --- | --- | --- | --- |
| silyl | COCCC([SiH3])Br | [CH2]COC + [SiH3][CH]Br | 364 |
| 2-hydroxyethyl | COCCC(Br)CCO | [CH2]COC + OCC[CH]Br | 375 |
| dimethylamino | COCCC(Br)N(C)C | [CH2]COC + CN(C)[CH]Br | 378 |
| methyl | COCCC(C)Br | [CH2]COC + C[CH]Br | 380 |
| allyl | C=CCC(Br)CCOC | C=CC[CH]Br + [CH2]COC | 381 |
| benzyl | COCCC(Br)Cc1ccccc1 | [CH2]COC + Br[CH]Cc1ccccc1 | 382 |
| H | COCCCBr | [CH2]COC + [CH2]Br | 382 |
| phenoxy | COCCC(Br)Oc1ccccc1 | [CH2]COC + Br[CH]Oc1ccccc1 | 383 |